Computed electron affinities of radicals (isolated molecules, 298.15 K, from a machine-learned potential, ±2 kJ/mol)

radical	anion	electron affinity (kJ/mol)
CSc1[nH]cnc1C[NH]	CSc1[nH]cnc1C[NH-]	99.0
CSc1c(Br)nc(C)nc1CC[O]	CSc1c(Br)nc(C)nc1CC[O-]	239.6
CSC1=C(CN)N=C[N]1	CSc1[n-]cnc1CN	261.2